**Heats of reaction (calculated, gas phase, 298.15 K, from a machine-learned potential, ±0.9 kcal/mol)**

{"reaction": "CC(C)(C)c1ncccc1-c1ccccc1 + chlorine (ClCl) = CC(C)(CCl)c1ncccc1-c1ccccc1 + hydrogen chloride (Cl)", "type": "chlorination of a saturated carbon", "heat_of_reaction_kcal_per_mol": -29.9}
{"reaction": "CC(C)(C)c1ncccc1-c1ccccc1 + methane (C) = ethane (CC) + CC(C)c1ncccc1-c1ccccc1", "type": "exchange of groups with methane", "heat_of_reaction_kcal_per_mol": -0.5}